**Effects of one substituent, computed (isolated molecules, 298.15 K, ±0.02 eV)**

**Bond dissociation enthalpy**

substituent: molecule, product, bond dissociation enthalpy (eV)
- carboxy: O=C(O)CC(=O)CF, O=C(O)CC(=O)[CH]F + [H], 3.963
- acetamido: CC(=O)NCC(=O)CF, CC(=O)NCC(=O)[CH]F + [H], 3.942
- nitro: O=C(CF)C[N+](=O)[O-], O=C([CH]F)C[N+](=O)[O-] + [H], 3.955
- acetoxy: CC(=O)OCC(=O)CF, CC(=O)OCC(=O)[CH]F + [H], 3.970
- H: CC(=O)CF, CC(=O)[CH]F + [H], 3.945
- hydroxymethyl: O=C(CF)CCO, O=C([CH]F)CCO + [H], 3.938
- bromo: O=C(CF)CBr, O=C([CH]F)CBr + [H], 3.938
- cyclopropyl: O=C(CF)CC1CC1, O=C([CH]F)CC1CC1 + [H], 3.954
- amino: NCC(=O)CF, NCC(=O)[CH]F + [H], 3.953
- carbamoyl: NC(=O)CC(=O)CF, NC(=O)CC(=O)[CH]F + [H], 3.920
- isopropyl: CC(C)CC(=O)CF, CC(C)CC(=O)[CH]F + [H], 3.947
- chloro: O=C(CF)CCl, O=C([CH]F)CCl + [H], 3.933
- trifluoromethyl: O=C(CF)CC(F)(F)F, O=C([CH]F)CC(F)(F)F + [H], 3.926
- phenyl: O=C(CF)Cc1ccccc1, O=C([CH]F)Cc1ccccc1 + [H], 3.945
- methylsulfonyl: CS(=O)(=O)CC(=O)CF, CS(=O)(=O)CC(=O)[CH]F + [H], 3.921
- tert-butyl: CC(C)(C)CC(=O)CF, CC(C)(C)CC(=O)[CH]F + [H], 3.925
- formyl: O=CCC(=O)CF, O=CCC(=O)[CH]F + [H], 3.960
- hydroxy: O=C(CO)CF, O=C([CH]F)CO + [H], 3.954
- methylthio: CSCC(=O)CF, CSCC(=O)[CH]F + [H], 3.943
- methyl: CCC(=O)CF, CCC(=O)[CH]F + [H], 3.953
- vinyl: C=CCC(=O)CF, C=CCC(=O)[CH]F + [H], 3.951
- azido: [N-]=[N+]=NCC(=O)CF, [N-]=[N+]=NCC(=O)[CH]F + [H], 3.957
- phenoxy: O=C(CF)COc1ccccc1, O=C([CH]F)COc1ccccc1 + [H], 3.917
- nitrosooxy: O=NOCC(=O)CF, O=NOCC(=O)[CH]F + [H], 3.962
- fluoro: O=C(CF)CF, O=C([CH]F)CF + [H], 3.908
- dimethylamino: CN(C)CC(=O)CF, CN(C)CC(=O)[CH]F + [H], 3.928
- aminomethyl: NCCC(=O)CF, NCCC(=O)[CH]F + [H], 3.913
- ethynyl: C#CCC(=O)CF, C#CCC(=O)[CH]F + [H], 3.938
- ethyl: CCCC(=O)CF, CCCC(=O)[CH]F + [H], 3.953
- methoxycarbonyl: COC(=O)CC(=O)CF, COC(=O)CC(=O)[CH]F + [H], 3.967
- methoxy: COCC(=O)CF, COCC(=O)[CH]F + [H], 3.960
- mercapto: O=C(CF)CS, O=C([CH]F)CS + [H], 3.945
- benzyl: O=C(CF)CCc1ccccc1, O=C([CH]F)CCc1ccccc1 + [H], 3.944
- cyano: N#CCC(=O)CF, N#CCC(=O)[CH]F + [H], 3.948
- acetyl: CC(=O)CC(=O)CF, CC(=O)CC(=O)[CH]F + [H], 3.973

- trimethylsilyl: CC#CC[SiH2][Si](C)(C)C, CC#CC[SiH][Si](C)(C)C + [H], 3.875
- vinyl: C=C[SiH2]CC#CC, C=C[SiH]CC#CC + [H], 3.989
- 2-hydroxyethyl: CC#CC[SiH2]CCO, CC#CC[SiH]CCO + [H], 4.058
- H: CC#CC[SiH3], CC#CC[SiH2] + [H], 4.016
- methoxycarbonyl: CC#CC[SiH2]C(=O)OC, CC#CC[SiH]C(=O)OC + [H], 3.973
- dimethylamino: CC#CC[SiH2]N(C)C, CC#CC[SiH]N(C)C + [H], 3.969

**Deprotonation enthalpy**

substituent: molecule, product, deprotonation enthalpy (eV)
- methylsulfonyl: C=CCC(N)CS(C)(=O)=O, C=CCC([NH-])CS(C)(=O)=O, 16.230
- fluoro: C=CCC(N)CF, C=CCC([NH-])CF, 16.701
- benzyl: C=CCC(N)CCc1ccccc1, C=CCC([NH-])CCc1ccccc1, 16.753
- chloro: C=CCC(N)CCl, C=CCC([NH-])CCl, 16.531
- dimethylamino: C=CCC(N)CN(C)C, C=CCC([NH-])CN(C)C, 16.946
- aminomethyl: C=CCC(N)CCN, C=CCC([NH-])CCN, 16.767
- ethynyl: C#CCC(N)CC=C, C#CCC([NH-])CC=C, 16.856
- methyl: C=CCC(N)CC, C=CCC([NH-])CC, 16.995
- hydroxy: C=CCC(N)CO, C=CCC([NH-])CO, 16.425
- formyl: C=CCC(N)CC=O, C=CCC([NH-])CC=O, 16.570
- methoxycarbonyl: C=CCC(N)CC(=O)OC, C=CCC([NH-])CC(=O)OC, 16.795
- phenyl: C=CCC(N)Cc1ccccc1, C=CCC([NH-])Cc1ccccc1, 16.827
- methylthio: C=CCC(N)CSC, C=CCC([NH-])CSC, 16.740
- hydroxymethyl: C=CCC(N)CCO, C=CCC([NH-])CCO, 16.329
- acetyl: C=CCC(N)CC(C)=O, C=CCC([NH-])CC(C)=O, 16.672
- acetamido: C=CCC(N)CNC(C)=O, C=CCC([NH-])CNC(C)=O, 16.367
- vinyl: C=CCC(N)CC=C, C=CCC([NH-])CC=C, 16.873
- ethyl: C=CCC(N)CCC, C=CCC([NH-])CCC, 16.943
- tert-butyl: C=CCC(N)CC(C)(C)C, C=CCC([NH-])CC(C)(C)C, 16.801
- H: C=CCC(C)N, C=CCC(C)[NH-], 16.982
- cyano: C=CCC(N)CC#N, C=CCC([NH-])CC#N, 16.438
- acetoxy: C=CCC(N)COC(C)=O, C=CCC([NH-])COC(C)=O, 16.767
- cyclopropyl: C=CCC(N)CC1CC1, C=CCC([NH-])CC1CC1, 16.909
- isopropyl: C=CCC(N)CC(C)C, C=CCC([NH-])CC(C)C, 16.934
- trifluoromethyl: C=CCC(N)CC(F)(F)F, C=CCC([NH-])CC(F)(F)F, 16.642
- methoxy: C=CCC(N)COC, C=CCC([NH-])COC, 16.890
- nitro: C=CCC(N)C[N+](=O)[O-], C=CCC([NH-])C[N+](=O)[O-], 16.236
- amino: C=CCC(N)CN, C=CCC([NH-])CN, 16.841